# Tautomers (computed, isolated molecules, 298.15 K, ±3 kJ/mol)

tautomer A: tautomer B; ΔH (A to B) (kJ/mol); ΔG (A to B) (kJ/mol); B at equilibrium (%)
O=S(=O)(N=c1cc[nH]nc1)C1CCCS1: O=S(=O)(Nc1ccnnc1)C1CCCS1; -8; -7; 94